Computed isomers (isolated molecules, 298.15 K)

**C10H21N3 (±0.6 kcal/mol)**

isomer	relative enthalpy (kcal/mol)
NN[C@H]1CC[C@H]2CNCCCC[C@@H]21	30.0
C1CNC[C@H]2CCNCC[C@@H]2NC1	24.6
NN[C@H]1CC[C@@H]2CCNCC[C@H]2C1	22.1
CN(C)[C@H]1C[C@@H]2CCNCC[C@H]2N1	17.0
CN[C@H]1CCC[C@@H]2CCNC[C@H]2N1	10.2
C1CNC[C@H](C[C@H]2CCNCN2)C1	6.4
NCC1NC[C@H]2CCCC[C@@H]2CN1	1.5
CC(C)[C@H]1CN[C@H]2N[C@@H](N)C[C@H]2C1	0.0

**C6H7P (±0.3 kcal/mol)**

isomer	relative enthalpy (kcal/mol)
C#CCPCC#C	1.0
C#CCC[P@H]C#C	0.0

**C11H13NO2 (±0.2 kcal/mol)**

isomer	relative enthalpy (kcal/mol)
Cc1ccc(/C=N\C(=O)CCO)cc1	2.8
Cc1ccc(/C=N/C(=O)CCO)cc1	0.0